Conformers, calculated (isolated molecules, atoms numbered as in the SMILES, hydrogens last, from a machine-learned potential, ±0.4 kJ/mol)

**CO[C@@H]1CCc2[nH]c([P@](C)CNN)nc21**

conformer: shape | relative energy (kJ/mol)
- 1: C1-O2-C3-C4 -175°; N7-C8-P9-C10 149°; C8-P9-C11-N12 -102°; P9-C11-N12-N13 54°; C11-N12-N13-H31 154° | 0.00
- 2: C1-O2-C3-C4 -178°; N7-C8-P9-C10 -129°; C8-P9-C11-N12 175°; P9-C11-N12-N13 78°; C11-N12-N13-H31 -84° | 5.03
- 3: C1-O2-C3-C4 -178°; N7-C8-P9-C10 -132°; C8-P9-C11-N12 177°; P9-C11-N12-N13 178°; C11-N12-N13-H31 -31° | 5.14
- 4: C1-O2-C3-C4 -179°; N7-C8-P9-C10 -145°; C8-P9-C11-N12 -68°; P9-C11-N12-N13 87°; C11-N12-N13-H31 -90° | 5.76
- 5: C1-O2-C3-C4 66°; N7-C8-P9-C10 -114°; C8-P9-C11-N12 62°; P9-C11-N12-N13 -177°; C11-N12-N13-H31 -155°; hydrogen bond N12-H···N14 2.16 Å | 6.38

**CO[C@@H]1C[C@@H](C(N)=O)CO1**

- 1: C1-O2-C3-C4 -177°; C4-C5-C6-N7 70°; C5-C6-N7-H18 178°; hydrogen bond N7-H···O10 2.15 Å | 0.00
- 2: C1-O2-C3-C4 179°; C4-C5-C6-N7 -121°; C5-C6-N7-H18 178° | 2.67
- 3: C1-O2-C3-C4 -177°; C4-C5-C6-N7 -171°; C5-C6-N7-H18 -2° | 7.20
- 4: C1-O2-C3-C4 -80°; C4-C5-C6-N7 71°; C5-C6-N7-H18 5°; hydrogen bond N7-H···O10 2.17 Å | 15.09
- 5: C1-O2-C3-C4 70°; C4-C5-C6-N7 74°; C5-C6-N7-H18 7°; hydrogen bond N7-H···O10 2.15 Å | 16.29

**CO[C@@H]1C[C@H](C(N)=O)CO1**

- 1: C1-O2-C3-C4 179°; C4-C5-C6-N7 -46°; C5-C6-N7-H18 -176°; hydrogen bond N7-H···O2 2.02 Å | 0.00
- 2: C1-O2-C3-C4 -178°; C4-C5-C6-N7 137°; C5-C6-N7-H18 -179° | 12.32
- 3: C1-O2-C3-C4 174°; C4-C5-C6-N7 53°; C5-C6-N7-H18 -174° | 14.29
- 4: C1-O2-C3-C4 -178°; C4-C5-C6-N7 46°; C5-C6-N7-H18 -177° | 14.58

**Cc1ccc(CC=C=CN)cc1**

- 1: C4-C5-C6-C7 73°; C5-C6-C7-C8 -115°; C8-C9-N10-H22 142° | 0.00
- 2: C4-C5-C6-C7 101°; C5-C6-C7-C8 115°; C8-C9-N10-H22 -142° | 0.04
- 3: C4-C5-C6-C7 73°; C5-C6-C7-C8 -118°; C8-C9-N10-H22 -16° | 0.41
- 4: C4-C5-C6-C7 72°; C5-C6-C7-C8 -116°; C8-C9-N10-H22 17° | 0.71

**CO[C@@H]1C[C@@](OC)(C(F)F)C[C@@H]2NCS[C@H]2N1**

- 1: C1-O2-C3-C4 -169°; C4-C5-O6-C7 73°; C4-C5-C8-F9 -48° | 0.00
- 2: C1-O2-C3-C4 -167°; C4-C5-O6-C7 -59°; C4-C5-C8-F9 -175° | 4.61
- 3: C1-O2-C3-C4 -70°; C4-C5-O6-C7 173°; C4-C5-C8-F9 -67° | 4.71
- 4: C1-O2-C3-C4 -73°; C4-C5-O6-C7 -170°; C4-C5-C8-F9 -177° | 11.02
- 5: C1-O2-C3-C4 -73°; C4-C5-O6-C7 72°; C4-C5-C8-F9 -172° | 17.72

**CO[C@@H]1C[C@@](OC)(C(F)F)C[C@H]2NCS[C@@H]2N1**

- 1: C1-O2-C3-C4 -170°; C4-C5-O6-C7 -79°; C4-C5-C8-F9 175° | 0.00
- 2: C1-O2-C3-C4 -170°; C4-C5-O6-C7 58°; C4-C5-C8-F9 179° | 2.53
- 3: C1-O2-C3-C4 -171°; C4-C5-O6-C7 166°; C4-C5-C8-F9 57° | 4.77
- 4: C1-O2-C3-C4 -170°; C4-C5-O6-C7 58°; C4-C5-C8-F9 179° | 9.56
- 5: C1-O2-C3-C4 -171°; C4-C5-O6-C7 164°; C4-C5-C8-F9 171° | 14.96